## Reaction enthalpies from bond strengths, computed (gas phase, 298.15 K, bond dissociation enthalpies in kcal/mol, ±0.5 kcal/mol)

O=C(O)CCC(=O)C1CO1 + hydrogen sulfide, S → O=C(O)CCS + formyloxirane, O=CC1CO1
Broken: C-C in O=C(O)CCC(=O)C1CO1 88.3, S-H in hydrogen sulfide, S 90.9
Formed: C-S in O=C(O)CCS 75.3, C-H in formyloxirane, O=CC1CO1 91.2
ΔH = 179.2 - 166.5 = 12.7 kcal/mol